Calculated bond strengths (gas phase, 298.15 K, ±2 kJ/mol)

O=[N+]([O-])c1ccncc1S:

bond	radicals formed	bond dissociation enthalpy (kJ/mol)
C-N	O=[N+][O-] + Sc1[c]ccnc1	285.5
S-H	O=[N+]([O-])c1ccncc1[S] + [H]	353.2
C-S	O=[N+]([O-])c1[c]cncc1 + [SH]	368.8
C-H	O=[N+]([O-])c1ccn[c]c1S + [H]	451.5
C-H	O=[N+]([O-])c1c[c]ncc1S + [H]	457.6
C-H	O=[N+]([O-])c1[c]cncc1S + [H]	482.7

O=[N+]([O-])c1ccncc1[N+](=O)[O-]:

bond	radicals formed	bond dissociation enthalpy (kJ/mol)
C-N	O=[N+][O-] + O=[N+]([O-])c1[c]ccnc1	263.4
C-N	O=[N+]([O-])c1[c]cncc1 + O=[N+][O-]	268.1
C-H	O=[N+]([O-])c1c[c]ncc1[N+](=O)[O-] + [H]	456.9
C-H	O=[N+]([O-])c1[c]nccc1[N+](=O)[O-] + [H]	460.3
C-H	O=[N+]([O-])c1[c]cncc1[N+](=O)[O-] + [H]	486.8

O=[N+]([O-])c1cnccc1-c1ccccc1:

bond	radicals formed	bond dissociation enthalpy (kJ/mol)
C-N	O=[N+][O-] + [c]1cnccc1-c1ccccc1	283.5
C-H	O=[N+]([O-])c1cn[c]cc1-c1ccccc1 + [H]	453.5
C-H	O=[N+]([O-])c1[c]nccc1-c1ccccc1 + [H]	456.6
C-H	O=[N+]([O-])c1cnccc1-c1c[c]ccc1 + [H]	473.0
C-H	O=[N+]([O-])c1cnccc1-c1[c]cccc1 + [H]	473.5
C-H	O=[N+]([O-])c1cnccc1-c1cc[c]cc1 + [H]	473.6
C-H	O=[N+]([O-])c1cnc[c]c1-c1ccccc1 + [H]	476.9
C-C	O=[N+]([O-])c1[c]ccnc1 + [c]1ccccc1	489.2

O=[N+]([O-])c1cnccc1C(F)(F)F:

bond	radicals formed	bond dissociation enthalpy (kJ/mol)
C-N	O=[N+][O-] + FC(F)(F)c1[c]cncc1	273.3
C-C	O=[N+]([O-])c1[c]ccnc1 + F[C](F)F	433.5
C-H	O=[N+]([O-])c1cn[c]cc1C(F)(F)F + [H]	456.4
C-H	O=[N+]([O-])c1[c]nccc1C(F)(F)F + [H]	459.8
C-H	O=[N+]([O-])c1cnc[c]c1C(F)(F)F + [H]	481.6
C-F	O=[N+]([O-])c1cnccc1[C](F)F + [F]	489.0

O=[N+]([O-])c1cnccc1C1CC1:

bond	radicals formed	bond dissociation enthalpy (kJ/mol)
C-N	O=[N+][O-] + [c]1cnccc1C1CC1	286.7
C-H	O=[N+]([O-])c1cnccc1[C]1CC1 + [H]	410.1
C-H	O=[N+]([O-])c1cn[c]cc1C1CC1 + [H]	453.0
C-H	O=[N+]([O-])c1cnccc1C1[CH]C1 + [H]	455.5
C-H	O=[N+]([O-])c1[c]nccc1C1CC1 + [H]	457.0
C-H	O=[N+]([O-])c1cnc[c]c1C1CC1 + [H]	471.6
C-C	O=[N+]([O-])c1[c]ccnc1 + [CH]1CC1	474.7

O=[N+]([O-])c1cnccc1S:

bond	radicals formed	bond dissociation enthalpy (kJ/mol)
C-N	O=[N+][O-] + Sc1[c]cncc1	291.1
S-H	O=[N+]([O-])c1cnccc1[S] + [H]	349.6
C-S	O=[N+]([O-])c1[c]ccnc1 + [SH]	370.5
C-H	O=[N+]([O-])c1[c]nccc1S + [H]	453.4
C-H	O=[N+]([O-])c1cn[c]cc1S + [H]	455.4
C-H	O=[N+]([O-])c1cnc[c]c1S + [H]	478.0